**Calculated proton affinities (isolated molecules, 298.15 K, ±0.5 kcal/mol)**

**CNC1CCC(S(N)(=O)=O)CC(C(F)F)C1**

ion formed: atom; proton affinity (kcal/mol)
- C[NH2+]C1CCC(S(N)(=O)=O)CC(C(F)F)C1: N; 234.3
- CNC1CCC(S(N)(=O)=[OH+])CC(C(F)F)C1: O; 193.7

**CNC1CCC(S)CO1**

- C[NH2+]C1CCC(S)CO1: N; 222.2
- CNC1CCC([SH2+])CO1: S; 194.8

**CNC1CCC(S)CS1**

- C[NH2+]C1CCC(S)CS1: N; 225.1

**CNC1CCC1(Br)SC**

- C[NH2+]C1CCC1(Br)SC: N; 225.1
- CNC1CCC1(Br)[SH+]C: S; 204.0

**CNC1CCC2CCCC2(CNc2nn[nH]n2)C1**

- C[NH2+]C1CCC2CCCC2(CNc2nn[nH]n2)C1: N; 241.8
- CNC1CCC2CCCC2(CNc2n[nH][nH+]n2)C1: N; 200.5

**CNC1CCC2CCCC2C1**

- C[NH2+]C1CCC2CCCC2C1: N; 230.4